Calculated conformers (gas phase, atoms numbered as in the SMILES, hydrogens last, from a machine-learned potential, ±0.004 eV)

Cl[C@]12CCC[C@H]1CCN2

conformer	shape	relative energy (eV)
1	differs in other angles	0.000
2	differs in other angles	0.054
3	differs in other angles	0.171
4	differs in other angles	0.231

Cl[C@]12CCC[C@@H]1CCN2

conformer	shape	relative energy (eV)
1	differs in other angles	0.000
2	differs in other angles	0.231

CC(=O)[C@H]1C[C@H](C2CC2)CO1

conformer	shape	relative energy (eV)
1	C1-C2-C4-C5 -142°; C5-C6-C7-C8 157°	0.000
2	C1-C2-C4-C5 -145°; C5-C6-C7-C8 89°	0.002
3	C1-C2-C4-C5 -94°; C5-C6-C7-C8 -89°	0.020
4	C1-C2-C4-C5 -136°; C5-C6-C7-C8 158°	0.023
5	C1-C2-C4-C5 -134°; C5-C6-C7-C8 -71°	0.057

CC(=O)[C@H]1C[C@@H](C2CC2)CO1

conformer	shape	relative energy (eV)
1	C1-C2-C4-C5 -95°; C5-C6-C7-C8 -159°	0.000
2	C1-C2-C4-C5 -93°; C5-C6-C7-C8 -87°	0.001
3	C1-C2-C4-C5 -140°; C5-C6-C7-C8 -157°	0.014
4	C1-C2-C4-C5 -153°; C5-C6-C7-C8 95°	0.033
5	C1-C2-C4-C5 -94°; C5-C6-C7-C8 41°	0.045

CC(=O)C[C@H]1CCC=C1c1ccc(Cl)cc1

conformer	shape	relative energy (eV)
1	C1-C2-C4-C5 -173°; C2-C4-C5-C6 73°; C8-C9-C10-C11 -161°	0.000
2	C1-C2-C4-C5 -103°; C2-C4-C5-C6 -60°; C8-C9-C10-C11 -162°	0.021
3	C1-C2-C4-C5 136°; C2-C4-C5-C6 161°; C8-C9-C10-C11 -132°	0.022
4	C1-C2-C4-C5 83°; C2-C4-C5-C6 70°; C8-C9-C10-C11 19°	0.039
5	C1-C2-C4-C5 74°; C2-C4-C5-C6 60°; C8-C9-C10-C11 -143°	0.063

O/N=C(/CC1CCC1)Oc1ccccc1

conformer	shape	relative energy (eV)
1	H16-O1-N2-C3 -179°; N2-C3-C4-C5 114°; C3-C4-C5-C6 -74°; N2-C3-O9-C10 -62°; C3-O9-C10-C11 -13°	0.000
2	H16-O1-N2-C3 178°; N2-C3-C4-C5 -117°; C3-C4-C5-C6 -176°; N2-C3-O9-C10 64°; C3-O9-C10-C11 -171°	0.005
3	H16-O1-N2-C3 180°; N2-C3-C4-C5 -115°; C3-C4-C5-C6 170°; N2-C3-O9-C10 -141°; C3-O9-C10-C11 -139°	0.017
4	H16-O1-N2-C3 -180°; N2-C3-C4-C5 -117°; C3-C4-C5-C6 171°; N2-C3-O9-C10 -62°; C3-O9-C10-C11 166°	0.029
5	H16-O1-N2-C3 -180°; N2-C3-C4-C5 -3°; C3-C4-C5-C6 -71°; N2-C3-O9-C10 -179°; C3-O9-C10-C11 -94°	0.070